**Bond dissociation enthalpy by substituent (computed, gas phase, 298.15 K, from a machine-learned potential, ±0.02 eV)**

substituent     molecule                  product                           bond dissociation enthalpy (eV)
oxiranyl        S=C(NC1CCC1)NC1CO1        S=C([N]C1CCC1)NC1CO1 + [H]        4.250
tert-butyl      CC(C)(C)NC(=S)NC1CCC1     CC(C)(C)NC(=S)[N]C1CCC1 + [H]     4.110
chloro          S=C(NCl)NC1CCC1           S=C([N]C1CCC1)NCl + [H]           4.334
trimethylsilyl  C[Si](C)(C)NC(=S)NC1CCC1  C[Si](C)(C)NC(=S)[N]C1CCC1 + [H]  4.154
chloromethyl    S=C(NCCl)NC1CCC1          S=C([N]C1CCC1)NCCl + [H]          4.181

substituent                molecule                   product                             bond dissociation enthalpy (eV)
4-(trifluoromethyl)phenyl  CSCC(O)c1ccc(C(F)(F)F)cc1  CS[CH]C(O)c1ccc(C(F)(F)F)cc1 + [H]  4.106
trimethylsilyl             CSCC(O)[Si](C)(C)C         CS[CH]C(O)[Si](C)(C)C + [H]         4.026
carboxymethyl              CSCC(O)CC(=O)O             CS[CH]C(O)CC(=O)O + [H]             4.101
H                          CSCCO                      CS[CH]CO + [H]                      4.080
ethyl                      CCC(O)CSC                  CCC(O)[CH]SC + [H]                  4.141

substituent    molecule                   product                             bond dissociation enthalpy (eV)
cyclopropyl    CC(CCC1CC1)OP(=O)(O)O      CC(C[CH]C1CC1)OP(=O)(O)O + [H]      4.178
fluoro         CC(CCF)OP(=O)(O)O          CC(C[CH]F)OP(=O)(O)O + [H]          4.394
hydroxymethyl  CC(CCCO)OP(=O)(O)O         CC(C[CH]CO)OP(=O)(O)O + [H]         4.267
cyano          CC(CCC#N)OP(=O)(O)O        CC(C[CH]C#N)OP(=O)(O)O + [H]        4.093
benzyl         CC(CCCc1ccccc1)OP(=O)(O)O  CC(C[CH]Cc1ccccc1)OP(=O)(O)O + [H]  4.246